## Computed bonds broken and formed (isolated molecules, 298.15 K, bond dissociation enthalpies in kcal/mol, machine-learned potential, ±0.5 kcal/mol)

C=CCC(C)(C)SC + hydrogen ([H][H]) -> C=CCC(C)C + methanethiol (CS); broken C-S in C=CCC(C)(C)SC 70.9, H-H in hydrogen ([H][H]) 104.1; formed C-H in C=CCC(C)C 97.3, S-H in methanethiol (CS) 86.1; ΔH 175.0 - 183.4 = -8.4 kcal/mol